Computed geometry of O=C(O)/C=N\OC(=O)Cc1ccncc1, C9H8N2O4 (isolated molecules, Å, at the energy minimum)

Rotational constants (GHz): 0.788, 0.617, 0.415

23
C9H8N2O4
H 2.447 0.308 -3.323
N 1.870 -1.047 -1.967
O 1.252 -1.018 -0.693
C 0.628 -2.182 -0.343
H -2.458 -1.209 0.107
C -0.001 0.455 1.709
O 0.576 -3.166 -1.011
C -0.652 -0.630 1.133
O 2.148 2.082 -0.997
H -3.380 1.087 0.110
N -1.783 1.942 1.083
C 1.941 0.155 -2.381
C 1.429 1.339 -1.606
C -1.902 -0.403 0.567
H -0.178 2.181 -1.127
H -0.703 -2.790 1.173
H 0.800 -2.076 1.768
C 0.006 -1.979 1.026
H 0.976 0.340 2.158
C -0.600 1.707 1.660
C -2.417 0.887 0.563
O 0.102 1.450 -1.698
H -0.100 2.566 2.089